## Enthalpies of isomers of C8H12N4OS, calculated (isolated molecules, 298.15 K, ±1 kJ/mol)

| isomer | relative enthalpy (kJ/mol) |
| --- | --- |
| N[C@H]1C[C@@H](NO)Cc2ccnnc2S1 | 0 |
| N[C@H]1C[C@H](NO)Cc2ccnnc2S1 | 2 |